Calculated enthalpies of isomers (isolated molecules, 298.15 K):

**C13H11ClO (±1 kJ/mol)**

isomer	relative enthalpy (kJ/mol)
CC#C[C@@H](C=O)/C=C/c1ccc(Cl)cc1	0.0
CC#C[C@@H](C=O)/C=C\c1ccc(Cl)cc1	8.3

**C9H14O (±0.8 kJ/mol)**

isomer	relative enthalpy (kJ/mol)
C=CCO/C=C/C1CCC1	0.0
C=CCO/C=C\C1CCC1	3.8

**C8H11F3O2 (±2 kJ/mol)**

isomer	relative enthalpy (kJ/mol)
O=C(O)[C@H]1CC[C@H](C(F)(F)F)CC1	0.0
OCC/C=C(\OC(F)(F)F)C1CC1	269.0
COC[C@@H]1C[C@H]1/C=C\OC(F)(F)F	311.5
C=C(COC)CO/C=C/C(F)(F)F	314.3

**C8H11FO (±0.8 kJ/mol)**

isomer	relative enthalpy (kJ/mol)
C=CC[C@@H](C=O)/C=C/CF	0.0
C=CC[C@@H](C=O)/C=C\CF	5.1

**C13H22N2OS3 (±1.2 kJ/mol)**

isomer	relative enthalpy (kJ/mol)
CCCO[C@@]1(CNc2ncsc2CC)SC[C@H]1SC	0.0
CCCO[C@@]1(CNc2ncsc2CC)SC[C@@H]1SC	9.0

**C12H16 (±2 kJ/mol)**

isomer	relative enthalpy (kJ/mol)
C[C@@H]1CCC[C@H]1c1ccccc1	0.0
benzylcyclopentane, c1ccc(CC2CCCC2)cc1	8.6
CC/C(C)=C/c1ccc(C)cc1	39.7
CC(C)C/C=C/c1ccccc1	46.9
CCCc1cccc(C2CC2)c1	84.4
C1=C[C@@H]2C=C(C3CCC3)[C@H](C1)C2	191.2
C=C/C=C/C=C/C=C/C1CCC1	265.6
C1=C[C@H](C2CC2)C=C[C@H]1C1CC1	269.9
C=CC/C=C/C=C/C=C/CC=C	273.8
C#CCC1=CCC[C@@H]1C1CCC1	301.2
C#CC/C=C/C=C/C=C/C(C)C	308.7
C#CC[C@@H](C=C)CC(C=C)C=C	363.9

**C5H7BrOS (±0.8 kJ/mol)**

isomer	relative enthalpy (kJ/mol)
C#CC[C@@H](Br)[S@](C)=O	0.0
C#CC[C@@H](Br)[S@@](C)=O	2.7

**C15H21FN6O (±1.4 kJ/mol)**

isomer	relative enthalpy (kJ/mol)
O=C[C@@H]1CC[C@@H]2C[C@H](F)NC[C@@H]2CN[C@@H]1/C=N/c1nccnn1	0.0
O=C[C@@H]1CC[C@H]2C[C@@H](F)NC[C@@H]2CN[C@@H]1/C=N\c1nccnn1	16.9
O=C[C@@H]1CC[C@@H]2C[C@H](F)NC[C@@H]2CN[C@H]1/C=N\c1nccnn1	19.8
O=C[C@@H]1CC[C@@H]2C[C@@H](F)NC[C@H]2CN[C@@H]1/C=N\c1nccnn1	32.3